# Computed tautomeric equilibria (isolated molecules, 298.15 K, ±2 kJ/mol)

tautomer A,tautomer B,ΔH (A to B) (kJ/mol),ΔG (A to B) (kJ/mol)
O=C(CCO)OO[N+](=O)[O-],O=[N+]([O-])OOC(O)=CCO,96,95
O=C(CS)OO[N+](=O)[O-],O=[N+]([O-])OOC(O)C=S,91,93
O=C(C[N+](=O)[O-])OO[N+](=O)[O-],O=C(C=[N+]([O-])O)OO[N+](=O)[O-],22,27
O=C(C[N+](=O)[O-])OO[N+](=O)[O-],O=[N+]([O-])C=C(O)OO[N+](=O)[O-],46,51
O=C(C[N+](=O)[O-])OO[N+](=O)[O-],O=[N+]([O-])OOC(O)=C=[N+]([O-])O,237,237